Tautomeric equilibria, computed (gas phase, 298.15 K, machine-learned potential, ±0.5 kcal/mol):

| tautomer A | tautomer B | ΔH (A to B) (kcal/mol) | ΔG (A to B) (kcal/mol) | B at equilibrium (%) |
| --- | --- | --- | --- | --- |
| O=C(O)N1CCC(C2CC2)C=C1O | O=C(O)N1CCC(C2CC2)CC1=O | -19.3 | -19.3 | >99 |
| O=Cc1cc(C2CC2)[nH]n1 | O=Cc1cc(C2CC2)n[nH]1 | -0.9 | -0.7 | 78 |
| O=CC1C=C(C2CC2)N=N1 | O=Cc1cc(C2CC2)n[nH]1 | -32.2 | -31.5 | >99 |
| OC=C1C=C(C2CC2)N=N1 | O=Cc1cc(C2CC2)n[nH]1 | -24.3 | -24.4 | >99 |